**Computed conformers of C[S@](=O)[C@H]1O[C@H]1[SiH3] (gas phase, atoms numbered as in the SMILES, hydrogens last, from a machine-learned potential, ±0.4 kJ/mol)**

conformer,shape,relative energy (kJ/mol)
1,C1-S2-C4-O5 57°,0.0
2,C1-S2-C4-O5 -160°,12.6